Electron affinities of radicals, calculated (isolated molecules, 298.15 K, ±0.02 eV)

radical,anion,electron affinity (eV)
C=CCC([NH])CF,C=CCC([NH-])CF,1.304
C=CCC(N)C[S],C=CCC(N)C[S-],2.272
C=CCC([NH])CSC,C=CCC([NH-])CSC,1.235
C=CCC[C](N)C#N,C=CCC[C-](N)C#N,1.019
C=CCCC([NH])C#N,C=CCCC([NH-])C#N,1.748
CC#CC(C)[NH],CC#CC(C)[NH-],0.967
CC#CC([NH])CSC,CC#CC([NH-])CSC,1.313